Isomers (computed, gas phase, 298.15 K, ±0.03 eV)

**C10H14O3Si**

isomer	relative enthalpy (eV)
COc1ccc([C@H](O)C(=O)C[SiH3])cc1	0.899
COc1ccc([SiH2]CCC(=O)O)cc1	0.000
Cc1ccc(COC(=O)OC[SiH3])cc1	0.360

**C11H17N2O2P**

isomer	relative enthalpy (eV)
CP(C)C[C@H](CN)c1ccc([N+](=O)[O-])cc1	0.000
CP(C)[C@H](CN)Cc1ccc([N+](=O)[O-])cc1	0.022